**Reaction thermochemistry (calculated, isolated molecules, 298.15 K, ±3 kJ/mol)**

reaction: type | heat of reaction (kJ/mol) | ΔG (kJ/mol)
O=CC1CNCO1 + water, O -> OC(O)C1CNCO1: hydration of the carbonyl group | -48 | 3
O=CC1COCC1OC(F)(F)F + methane, C -> formaldehyde, C=O + CC1COCC1OC(F)(F)F: exchange of groups with methane | 38 | 33
O=CC1Cc2ccccc2S1 + methane, C -> formaldehyde, C=O + CC1Cc2ccccc2S1: exchange of groups with methane | 40 | 35
O=CC1SCC1(O)NO + hydroxylamine, NO -> ON=CC1SCC1(O)NO + water, O: oxime formation | -50 | -48
O=CCCOc1cnc2ccccc2c1 + nitric acid, O[N+](=O)[O-] -> O=CCCOc1cnc2cccc([N+](=O)[O-])c2c1 + water, O: nitration of the aromatic ring with nitric acid | -117 | -111
O=CCN1CCC(NO)C1OC(F)(F)F + chlorine, ClCl -> O=CC(Cl)N1CCC(NO)C1OC(F)(F)F + hydrogen chloride, Cl: chlorination of a saturated carbon | -121 | -120